Enthalpies of isomers, computed (gas phase, 298.15 K):

C13H28Si (±3 kJ/mol):

{"isomer": "CC(C)(C)C[Si](C)(C)C1CCCCC1", "delta_h_relative_to_the_lowest_isomer_listed_kj_per_mol": 14.1}
{"isomer": "CC(C)(C)[C@@H]1CC[C@@H]([Si](C)(C)C)CC1", "delta_h_relative_to_the_lowest_isomer_listed_kj_per_mol": 0.0}

C7H9F3N2O (±2 kJ/mol):

{"isomer": "C=CCC[C@](N)(C#N)OC(F)(F)F", "delta_h_relative_to_the_lowest_isomer_listed_kj_per_mol": 96.9}
{"isomer": "CNCOc1cc(C(F)(F)F)c[nH]1", "delta_h_relative_to_the_lowest_isomer_listed_kj_per_mol": 72.7}
{"isomer": "CO/C(CC(F)(F)F)=N/CCC#N", "delta_h_relative_to_the_lowest_isomer_listed_kj_per_mol": 65.4}
{"isomer": "C=C[C@H](N/C=C/C(F)(F)F)C(N)=O", "delta_h_relative_to_the_lowest_isomer_listed_kj_per_mol": 46.6}
{"isomer": "CN(CCC#N)C(=O)CC(F)(F)F", "delta_h_relative_to_the_lowest_isomer_listed_kj_per_mol": 0.0}

C11H11NO5S (±1.2 kJ/mol):

{"isomer": "C[S@](=O)[C@@H]1C(=O)OC[C@@H]1c1ccc([N+](=O)[O-])cc1", "delta_h_relative_to_the_lowest_isomer_listed_kj_per_mol": 4.1}
{"isomer": "C[S@](=O)[C@H]1C(=O)OC[C@H]1c1ccc([N+](=O)[O-])cc1", "delta_h_relative_to_the_lowest_isomer_listed_kj_per_mol": 3.3}
{"isomer": "C[S@](=O)[C@H]1C(=O)OC[C@@H]1c1ccc([N+](=O)[O-])cc1", "delta_h_relative_to_the_lowest_isomer_listed_kj_per_mol": 0.5}
{"isomer": "C[S@](=O)[C@@H]1C(=O)OC[C@H]1c1ccc([N+](=O)[O-])cc1", "delta_h_relative_to_the_lowest_isomer_listed_kj_per_mol": 0.0}

C10H13NO5S2 (±3 kJ/mol):

{"isomer": "C=Cc1cc(S(C)(=O)=O)cc(S(=O)(=O)NC)c1O", "delta_h_relative_to_the_lowest_isomer_listed_kj_per_mol": 85.6}
{"isomer": "CC(=O)c1cccc(S(=O)(=O)NCS(C)(=O)=O)c1", "delta_h_relative_to_the_lowest_isomer_listed_kj_per_mol": 48.4}
{"isomer": "CC(=O)CNS(=O)(=O)c1cccc(S(C)(=O)=O)c1", "delta_h_relative_to_the_lowest_isomer_listed_kj_per_mol": 46.1}
{"isomer": "CS(=O)(=O)C(NC(=O)c1ccccc1)S(C)(=O)=O", "delta_h_relative_to_the_lowest_isomer_listed_kj_per_mol": 23.3}
{"isomer": "CS(=O)(=O)CNC(=O)c1cccc(S(C)(=O)=O)c1", "delta_h_relative_to_the_lowest_isomer_listed_kj_per_mol": 5.7}
{"isomer": "CS(=O)(=O)CC(=O)Nc1cccc(S(C)(=O)=O)c1", "delta_h_relative_to_the_lowest_isomer_listed_kj_per_mol": 0.0}

C10H14BN3O5 (±3 kJ/mol):

{"isomer": "COc1c[nH]c([C@H](Cc2noc(B(O)O)n2)OC)c1", "delta_h_relative_to_the_lowest_isomer_listed_kj_per_mol": 116.3}
{"isomer": "NC(=O)[C@H]1CCC[C@@H](C(=O)c2cnon2)[C@@H]1B(O)O", "delta_h_relative_to_the_lowest_isomer_listed_kj_per_mol": 36.1}
{"isomer": "Cc1cc2c(CO)nc(OCNO)c(B(O)O)c2[nH]1", "delta_h_relative_to_the_lowest_isomer_listed_kj_per_mol": 0.0}

C13H15F3N6O2 (±1.4 kJ/mol):

{"isomer": "C=C[C@H]1CC[C@@H](NCc2nncc3[nH]nnc23)[C@@H](OC(F)(F)F)O1", "delta_h_relative_to_the_lowest_isomer_listed_kj_per_mol": 14.6}
{"isomer": "C=C[C@H]1CC[C@H](NCc2nncc3[nH]nnc23)[C@H](OC(F)(F)F)O1", "delta_h_relative_to_the_lowest_isomer_listed_kj_per_mol": 5.0}
{"isomer": "C=C[C@H]1CC[C@@H](NCc2nncc3[nH]nnc23)[C@H](OC(F)(F)F)O1", "delta_h_relative_to_the_lowest_isomer_listed_kj_per_mol": 1.4}
{"isomer": "C=C[C@H]1CC[C@H](NCc2nncc3[nH]nnc23)[C@@H](OC(F)(F)F)O1", "delta_h_relative_to_the_lowest_isomer_listed_kj_per_mol": 0.0}

C12H10BrN3O3S2 (±1.3 kJ/mol):

{"isomer": "N#C[C@]1(S(=O)(=O)Nc2cccc3oncc23)CS[C@H](Br)C1", "delta_h_relative_to_the_lowest_isomer_listed_kj_per_mol": 0.3}
{"isomer": "N#C[C@]1(S(=O)(=O)Nc2cccc3oncc23)CS[C@@H](Br)C1", "delta_h_relative_to_the_lowest_isomer_listed_kj_per_mol": 0.0}

C10H13NO (±0.9 kJ/mol):

{"isomer": "CC(C)c1ccc(/C=N\\O)cc1", "delta_h_relative_to_the_lowest_isomer_listed_kj_per_mol": 8.8}
{"isomer": "CC(C)c1ccc(/C=N/O)cc1", "delta_h_relative_to_the_lowest_isomer_listed_kj_per_mol": 0.0}